Calculated bonds broken and formed (gas phase, 298.15 K, bond dissociation enthalpies in kcal/mol, machine-learned potential, ±0.5 kcal/mol):

NC(=O)CN=CCBr + methane, C -> methylamine, CN + O=CCN=CCBr; broken N-C in NC(=O)CN=CCBr 102.0, C-H in methane, C 104.7; formed N-C in methylamine, CN 84.2, C-H in O=CCN=CCBr 89.9; ΔH 206.7 - 174.1 = 32.6 kcal/mol